Bond dissociation enthalpies, calculated (gas phase, 298.15 K, ±0.5 kcal/mol)

**CC(C)CCN(C)C**

bond	radicals formed	bond dissociation enthalpy (kcal/mol)
C-N	C[N]CCC(C)C + [CH3]	78.2
C-N	[CH2]CC(C)C + C[N]C	79.4
C-C	[CH2]C(C)C + [CH2]N(C)C	80.9
C-C	C[CH]C + [CH2]CN(C)C	87.3
C-C	[CH3] + C[CH]CCN(C)C	88.3
C-H	CC(C)C[CH]N(C)C + [H]	91.8
C-H	[CH2]N(C)CCC(C)C + [H]	92.3
C-H	C[C](C)CCN(C)C + [H]	96.7
C-H	CC(C)[CH]CN(C)C + [H]	98.8
C-H	[CH2]C(C)CCN(C)C + [H]	101.9

**CC(C)CC[N+](=O)[O-]**

bond	radicals formed	bond dissociation enthalpy (kcal/mol)
C-N	[CH2]CC(C)C + O=[N+][O-]	62.7
C-C	[CH3] + C[CH]CC[N+](=O)[O-]	88.7
C-C	C[CH]C + [CH2]C[N+](=O)[O-]	89.5
C-C	[CH2]C(C)C + [CH2][N+](=O)[O-]	91.2
C-H	CC(C)C[CH][N+](=O)[O-] + [H]	96.5
C-H	C[C](C)CC[N+](=O)[O-] + [H]	96.6
C-H	CC(C)[CH]C[N+](=O)[O-] + [H]	99.9
C-H	[CH2]C(C)CC[N+](=O)[O-] + [H]	101.8

**CCB(O)O**

bond	radicals formed	bond dissociation enthalpy (kcal/mol)
C-C	[CH3] + [CH2]B(O)O	84.3
C-H	C[CH]B(O)O + [H]	93.6
C-H	[CH2]CB(O)O + [H]	99.4
C-B	[CH2]C + O[B]O	102.0
O-H	CCB([O])O + [H]	114.1
B-O	CC[B]O + [OH]	148.7